Enthalpies of homolysis of CN(C)c1cnns1, calculated (isolated molecules, 298.15 K, ±1.9 kJ/mol)

bond,radicals formed,enthalpy of homolysis (kJ/mol)
C-N,[CH3] + C[N]c1cnns1,289.3
C-N,C[N]C + [c]1cnns1,424.2
C-H,[CH2]N(C)c1cnns1 + [H],381.1
C-H,CN(C)c1[c]nns1 + [H],484.4